**Tautomeric equilibria (calculated, gas phase, 298.15 K, ±0.018 to 0.04 eV)**

tautomer A,tautomer B,ΔH (A to B) (eV),ΔG (A to B) (eV),B at equilibrium (%)
CC(O)=NC(Oc1cc(F)cs1)C(C)C,CC(=O)NC(Oc1cc(F)cs1)C(C)C,-0.544,-0.592,>99
C=C(O)NC(Oc1cc(F)cs1)C(C)C,CC(=O)NC(Oc1cc(F)cs1)C(C)C,-1.092,-1.123,>99
C=C(O)NC(c1c(C#N)c(C)cn1C)C(O)S,CC(=O)NC(c1c(C#N)c(C)cn1C)C(O)S,-1.105,-1.147,>99
CC(O)=NC(c1c(C#N)c(C)cn1C)C(O)S,CC(=O)NC(c1c(C#N)c(C)cn1C)C(O)S,-0.635,-0.630,>99
CC(O)=NC(c1onnc1Br)P(C)C,CC(=O)NC(c1onnc1Br)P(C)C,-0.556,-0.590,>99
C=C(O)NC(c1onnc1Br)P(C)C,CC(=O)NC(c1onnc1Br)P(C)C,-1.029,-1.073,>99
C=C(O)NC1(Br)CC1Br,CC(=O)NC1(Br)CC1Br,-0.936,-0.971,>99
CC(O)=NC1(Br)CC1Br,CC(=O)NC1(Br)CC1Br,-0.467,-0.504,>99
CC(O)=NC1(C(O)=Nc2cccc(C)c2)CCNC(F)C1,CC(=O)NC1(C(=O)Nc2cccc(C)c2)CCNC(F)C1,-1.162,-1.177,>99
CC(=O)NC1(C(O)=Nc2cccc(C)c2)CCNC(F)C1,CC(=O)NC1(C(=O)Nc2cccc(C)c2)CCNC(F)C1,-0.615,-0.619,>99
C=C(O)NC1(C(O)=Nc2cccc(C)c2)CCNC(F)C1,CC(=O)NC1(C(=O)Nc2cccc(C)c2)CCNC(F)C1,-1.786,-1.802,>99
CC(O)=NC1(C(=O)Nc2cccc(C)c2)CCNC(F)C1,CC(=O)NC1(C(=O)Nc2cccc(C)c2)CCNC(F)C1,-0.485,-0.512,>99
C=C(O)NC1(C(F)(F)F)CCSC1C(=O)OCNO,CC(=O)NC1(C(F)(F)F)CCSC1C(=O)OCNO,-1.217,-1.173,>99
CC(=O)NC1(C(F)(F)F)CCSC1=C(O)OCNO,CC(=O)NC1(C(F)(F)F)CCSC1C(=O)OCNO,-1.102,-1.022,>99
CC(O)=NC1(C(F)(F)F)CCSC1=C(O)OCNO,CC(=O)NC1(C(F)(F)F)CCSC1C(=O)OCNO,-1.594,-1.543,>99
C=C(O)NC1(C(F)(F)F)CCSC1=C(O)OCNO,CC(=O)NC1(C(F)(F)F)CCSC1C(=O)OCNO,-2.124,-2.114,>99
CC(O)=NC1(C(N)=O)CCC(C(=O)Nc2nc(C(F)F)n[nH]2)C1,CC(=O)NC1(C(N)=O)CCC(C(=O)Nc2nc(C(F)F)n[nH]2)C1,-0.676,-0.690,>99
CC(=O)NC1(C(N)=O)CCC(C(=O)Nc2nnc(C(F)F)[nH]2)C1,CC(=O)NC1(C(N)=O)CCC(C(=O)Nc2nc(C(F)F)n[nH]2)C1,-0.326,-0.300,>99
CC(O)=NC1(C(N)=O)CCC(C(=O)N=c2nc(C(F)F)[nH][nH]2)C1,CC(=O)NC1(C(N)=O)CCC(C(=O)Nc2nc(C(F)F)n[nH]2)C1,-1.670,-1.703,>99
CC(O)=NC1(C(N)=O)CCC(C(O)=Nc2nc(C(F)F)n[nH]2)C1,CC(=O)NC1(C(N)=O)CCC(C(=O)Nc2nc(C(F)F)n[nH]2)C1,-0.990,-0.997,>99
CC(O)=NC1(C(=N)O)CCCCC1,CC(=O)NC1(C(N)=O)CCCCC1,-1.197,-1.221,>99
C=C(O)NC1(C(=N)O)CCCCC1,CC(=O)NC1(C(N)=O)CCCCC1,-1.648,-1.683,>99
CC(O)=NC1(C(N)=O)CCCCC1,CC(=O)NC1(C(N)=O)CCCCC1,-0.520,-0.552,>99
CC(=O)NC1(C(=N)O)CCCCC1,CC(=O)NC1(C(N)=O)CCCCC1,-0.511,-0.536,>99